## Computed reaction enthalpies from bond strengths (isolated molecules, 298.15 K, bond dissociation enthalpies in kcal/mol, from a machine-learned potential, ±0.6 kcal/mol)

CCCS(=O)(=O)NCS(C)(=O)=O + OO -> CS(=O)(=O)CNS(=O)(=O)CCO + CO: ΔH -46.6 kcal/mol
  broken: C-C in CCCS(=O)(=O)NCS(C)(=O)=O 90.0, O-O in OO 50.1
  formed: C-O in CS(=O)(=O)CNS(=O)(=O)CCO 94.9, C-O in CO 91.8

C#CCNC(=O)C(N)Br + Br -> C#CBr + CNC(=O)C(N)Br: ΔH 13.9 kcal/mol
  broken: C-C in C#CCNC(=O)C(N)Br 116.2, Br-H in Br 87.2
  formed: C-Br in C#CBr 95.3, C-H in CNC(=O)C(N)Br 94.2

CC(=O)Nc1cccc(C(=O)OCN)c1 + ClCl -> Cl + CC(=O)Nc1ccc(Cl)c(C(=O)OCN)c1: ΔH -22.6 kcal/mol
  broken: H-C in CC(=O)Nc1cccc(C(=O)OCN)c1 114.5, Cl-Cl in ClCl 57.8
  formed: H-Cl in Cl 103.0, C-Cl in CC(=O)Nc1ccc(Cl)c(C(=O)OCN)c1 91.9